Computed vibrations of CC(=O)O[C@H]1CCC=C[C@H]1[C@@H]1CO1, C10H14O3 (isolated molecules, harmonic)

Harmonic vibrations (cm^-1): 67, 72, 79, 105, 112, 130, 174, 229, 253, 287, 327, 368, 391, 470, 499, 521, 595, 630, 664, 701, 751, 826, 857, 881, 902, 921, 953, 985, 995, 1002, 1021, 1043, 1072, 1073, 1093, 1105, 1133, 1147, 1162, 1172, 1203, 1243, 1262, 1280, 1288, 1297, 1332, 1340, 1376, 1387, 1401, 1417, 1426, 1452, 1480, 1486, 1489, 1506, 1532, 1700, 1799, 3024, 3047, 3059, 3065, 3069, 3075, 3104, 3110, 3135, 3143, 3154, 3176, 3180, 3205
Zero-point energy: 598.2 kJ/mol
Entropy at 298.15 K (vibrations below 60 cm^-1 counted as 60): 465.2 J/(mol K)
Rotational constants (GHz): 1.149, 0.686, 0.511